Bond dissociation enthalpies of CSC1C=CCC1 (computed, gas phase, 298.15 K, ±1.8 kJ/mol)

{"bond": "C-S", "radicals_formed": "[CH3] + [S]C1C=CCC1", "bond_dissociation_enthalpy_kj_per_mol": 309.2}
{"bond": "C-S", "radicals_formed": "C[S] + [CH]1C=CCC1", "bond_dissociation_enthalpy_kj_per_mol": 244.7}
{"bond": "C-H", "radicals_formed": "[CH2]SC1C=CCC1 + [H]", "bond_dissociation_enthalpy_kj_per_mol": 391.8}
{"bond": "C-H", "radicals_formed": "CS[C]1C=CCC1 + [H]", "bond_dissociation_enthalpy_kj_per_mol": 338.1}
{"bond": "C-H", "radicals_formed": "CSC1[C]=CCC1 + [H]", "bond_dissociation_enthalpy_kj_per_mol": 480.9}
{"bond": "C-H", "radicals_formed": "CSC1C=[C]CC1 + [H]", "bond_dissociation_enthalpy_kj_per_mol": 475.2}
{"bond": "C-H", "radicals_formed": "CSC1C=C[CH]C1 + [H]", "bond_dissociation_enthalpy_kj_per_mol": 352.9}
{"bond": "C-H", "radicals_formed": "CSC1[CH]CC=C1 + [H]", "bond_dissociation_enthalpy_kj_per_mol": 401.1}